Bonds broken and formed (computed, gas phase, 298.15 K, bond dissociation enthalpies in kJ/mol, ±2 kJ/mol)

C=C(C1CC1)S(C)(=O)=O + hydrogen chloride (Cl) -> chlorocyclopropane (ClC1CC1) + C=CS(C)(=O)=O
Broken: C-C in C=C(C1CC1)S(C)(=O)=O 472, Cl-H in hydrogen chloride (Cl) 431
Formed: C-Cl in chlorocyclopropane (ClC1CC1) 384, C-H in C=CS(C)(=O)=O 465
ΔH = 903 - 849 = 54 kJ/mol

C#CCC=CC=O + hydrogen ([H][H]) -> propyne (C#CC) + acrolein (C=CC=O)
Broken: C-C in C#CCC=CC=O 381, H-H in hydrogen ([H][H]) 435
Formed: C-H in propyne (C#CC) 383, C-H in acrolein (C=CC=O) 468
ΔH = 816 - 851 = -35 kJ/mol

O=CCOC(=O)Cc1ccco1 + chloromethane (CCl) -> COCC=O + O=C(Cl)Cc1ccco1
Broken: O-C in O=CCOC(=O)Cc1ccco1 419, C-Cl in chloromethane (CCl) 350
Formed: O-C in COCC=O 351, C-Cl in O=C(Cl)Cc1ccco1 352
ΔH = 769 - 703 = 66 kJ/mol